# Enthalpies of isomers, calculated (gas phase, 298.15 K)

## C5H10OSSi (±0.8 kJ/mol)

isomer	enthalpy above the lowest of these (kJ/mol)
CS[C@H](C=O)/C=C/[SiH3]	0
CS[C@H](C=O)/C=C\[SiH3]	2

## C6H10F3NO (±2 kJ/mol)

isomer	enthalpy above the lowest of these (kJ/mol)
N[C@H](COC(F)(F)F)C1CC1	111
CN(C)/C=C/[C@H](O)C(F)(F)F	116
CC(C)/C(CC(F)(F)F)=N/O	147
C=C(C)[C@H](N)COC(F)(F)F	76
CC(=O)CC[C@H](N)C(F)(F)F	0
CN(C)[C@H](O)/C=C/C(F)(F)F	122
CC(C)CC(=N)OC(F)(F)F	22
CN(C)C/C(O)=C\C(F)(F)F	105

## C9H10O2S (±0.9 kJ/mol)

isomer	enthalpy above the lowest of these (kJ/mol)
C[S@](=O)c1cccc([C@@H]2CO2)c1	1
C[S@](=O)c1cccc([C@H]2CO2)c1	0

## C12H19N3O2 (±1.1 kJ/mol)

isomer	enthalpy above the lowest of these (kJ/mol)
CO[C@@H]1CC[C@@H](CCc2ncnn2C=O)CC1	0
CO[C@@H]1CC[C@H](CCc2ncnn2C=O)CC1	5

## C16H28N4O4 (±1.4 kJ/mol)

isomer	enthalpy above the lowest of these (kJ/mol)
CO[C@H]1C[C@H]2CNCO[C@@]21C(=O)N[C@@]12CCC[C@H]1[C@H](NO)CCN2	44
CO[C@H]1C[C@H]2CNCO[C@]21C(=O)N[C@@]12CCC[C@@H]1[C@@H](NO)CCN2	0
CO[C@H]1C[C@H]2CNCO[C@@]21C(=O)N[C@]12CCC[C@@H]1[C@@H](NO)CCN2	66
CO[C@H]1C[C@H]2CNCO[C@]21C(=O)N[C@]12CCC[C@@H]1[C@H](NO)CCN2	13

## C15H23BN2O4 (±1.3 kJ/mol)

isomer	enthalpy above the lowest of these (kJ/mol)
CC(=O)CC(C)(C)[C@]1(O)Cc2c(B(O)O)cccc2[C@H](N)N1	0
CC(=O)CC(C)(C)[C@]1(O)Cc2c(B(O)O)cccc2[C@@H](N)N1	2